Computed conformers (isolated molecules, atoms numbered as in the SMILES, hydrogens last, machine-learned potential, ±0.1 kcal/mol)

CO[C@H]1C[C@@H](O)[C@H](NN)[C@@](Cl)(COC(C)(C)C)C1:

conformer: shape, relative energy (kcal/mol)
1: C1-O2-C3-C4 160°; C4-C5-O6-H26 164°; C5-C7-N8-N9 144°; C7-N8-N9-H29 90°; C7-C10-C12-O13 -67°; O2 on C3 equatorial; O6 on C5 equatorial; N8 on C7 equatorial; Cl11 on C10 axial; C12 on C10 equatorial; hydrogen bond N9-H···O13 2.07 Å, 0.00
2: C1-O2-C3-C4 162°; C4-C5-O6-H26 147°; C5-C7-N8-N9 -68°; C7-N8-N9-H29 -32°; C7-C10-C12-O13 53°; O2 on C3 equatorial; O6 on C5 equatorial; N8 on C7 equatorial; Cl11 on C10 axial; C12 on C10 equatorial, 1.37
3: C1-O2-C3-C4 160°; C4-C5-O6-H26 157°; C5-C7-N8-N9 75°; C7-N8-N9-H29 -160°; C7-C10-C12-O13 -57°; O2 on C3 equatorial; O6 on C5 equatorial; N8 on C7 equatorial; Cl11 on C10 axial; C12 on C10 equatorial; hydrogen bond N8-H···O13 1.96 Å, 1.82
4: C1-O2-C3-C4 73°; C4-C5-O6-H26 -167°; C5-C7-N8-N9 -29°; C7-N8-N9-H29 -178°; C7-C10-C12-O13 60°; O2 on C3 equatorial; O6 on C5 equatorial; N8 on C7 equatorial; Cl11 on C10 axial; C12 on C10 equatorial, 1.86
5: C1-O2-C3-C4 74°; C4-C5-O6-H26 70°; C5-C7-N8-N9 75°; C7-N8-N9-H29 155°; C7-C10-C12-O13 173°; O2 on C3 equatorial; O6 on C5 equatorial; N8 on C7 equatorial; Cl11 on C10 axial; C12 on C10 equatorial, 2.47

O=C(O)Nc1nnc(O)c(F)n1:

1: O1-C2-O3-H13 180°; O1-C2-N4-C5 180°; C2-N4-C5-N6 1°; N7-C8-O9-H15 0°; hydrogen bond O3-H···N6 1.75 Å, 0.00
2: O1-C2-O3-H13 -180°; O1-C2-N4-C5 -179°; C2-N4-C5-N6 179°; N7-C8-O9-H15 0°; hydrogen bond O3-H···N12 1.81 Å, 2.75
3: O1-C2-O3-H13 180°; O1-C2-N4-C5 -180°; C2-N4-C5-N6 0°; N7-C8-O9-H15 -180°; hydrogen bond O3-H···N6 1.75 Å, 2.98
4: O1-C2-O3-H13 0°; O1-C2-N4-C5 0°; C2-N4-C5-N6 180°; N7-C8-O9-H15 1°, 4.29
5: O1-C2-O3-H13 0°; O1-C2-N4-C5 180°; C2-N4-C5-N6 180°; N7-C8-O9-H15 0°, 4.97

15
O=C(O)Nc1nnc(O)c(F)n1 conformer 1, 0.00 kcal/mol
O -0.8210 3.7665 -0.9194
C -0.2385 2.8001 -0.5170
O 0.9752 2.8264 0.0076
N -0.8545 1.5366 -0.5922
C -0.3793 0.3136 -0.2054
N 0.8182 0.2265 0.3393
N 1.2705 -0.9835 0.7094
C 0.5151 -2.0267 0.5210
O 0.9292 -3.2463 0.8739
C -0.7678 -1.8725 -0.0666
F -1.5150 -2.9351 -0.2448
N -1.2217 -0.7274 -0.4295
H 1.2515 1.9203 0.2714
H -1.7740 1.5501 -1.0000
H 1.8121 -3.1487 1.2522

15
O=C(O)Nc1nnc(O)c(F)n1 conformer 2, 2.75 kcal/mol
O 1.5060 3.6468 -0.1344
C 1.0089 2.6280 0.2505
O 0.6305 2.4269 1.5077
N 0.8015 1.5710 -0.6474
C 0.2486 0.3301 -0.4659
N 0.1791 -0.4363 -1.5442
N -0.3529 -1.6528 -1.4043
C -0.7849 -2.0549 -0.2356
O -1.3187 -3.2716 -0.0892
C -0.6851 -1.1969 0.8753
F -1.1139 -1.5903 2.0495
N -0.1748 -0.0146 0.7704
H 0.2531 1.5353 1.6122
H 1.1003 1.7732 -1.5874
H -1.2979 -3.6940 -0.9571

15
O=C(O)Nc1nnc(O)c(F)n1 conformer 3, 2.98 kcal/mol
O 3.0602 -1.8637 1.7424
C 2.1336 -1.6745 1.0071
O 1.6893 -2.5521 0.1241
N 1.4479 -0.4450 1.0589
C 0.3734 -0.0184 0.3285
N -0.1525 -0.8183 -0.5811
N -1.2027 -0.3974 -1.3004
C -1.6750 0.7968 -1.0744
O -2.7224 1.2071 -1.8016
C -1.0704 1.6056 -0.0831
F -1.5805 2.8108 0.1209
N -0.0647 1.2323 0.6190
H 0.9210 -2.1814 -0.3666
H 1.8083 0.1984 1.7429
H -2.9655 2.0997 -1.5369

15
O=C(O)Nc1nnc(O)c(F)n1 conformer 4, 4.29 kcal/mol
O 1.6519 0.6981 -2.2931
C 0.8307 1.4914 -1.9339
O 0.6188 2.6910 -2.5258
N -0.0508 1.3797 -0.8848
C -0.1996 0.3265 -0.0032
N -1.1383 0.5199 0.9088
N -1.3420 -0.4549 1.8025
C -0.6216 -1.5444 1.7468
O -0.8123 -2.5271 2.6344
C 0.3588 -1.6821 0.7428
F 1.0728 -2.7846 0.6915
N 0.5790 -0.7626 -0.1314
H 1.2512 2.7360 -3.2508
H -0.6735 2.1532 -0.7226
H -1.5251 -2.2400 3.2186

CS[C@H]1CCC[C@H](NC(C)=O)[C@H]2[C@@H]1C[C@@H]2C(O)(O)[C@@H](O)CO:

1: C1-S2-C3-C4 73°; C6-C7-N8-C9 134°; C7-N8-C9-C10 -176°; C14-C15-C16-O17 -39°; C15-C16-O17-H43 -70°; hydrogen bond O18-H···O22 1.95 Å, 0.00
2: C1-S2-C3-C4 -56°; C6-C7-N8-C9 73°; C7-N8-C9-C10 -177°; C14-C15-C16-O17 -51°; C15-C16-O17-H43 112°; hydrogen bond N8-H···O18 1.94 Å; hydrogen bond O17-H···O22 1.83 Å; hydrogen bond O20-H···O18 2.13 Å, 0.26
3: C1-S2-C3-C4 74°; C6-C7-N8-C9 131°; C7-N8-C9-C10 -8°; C14-C15-C16-O17 -39°; C15-C16-O17-H43 -79°; hydrogen bond O18-H···O20 2.03 Å; hydrogen bond O20-H···O22 2.13 Å; hydrogen bond O22-H···O17 1.99 Å, 0.38
4: C1-S2-C3-C4 54°; C6-C7-N8-C9 77°; C7-N8-C9-C10 -174°; C14-C15-C16-O17 -172°; C15-C16-O17-H43 -85°; hydrogen bond N8-H···O17 2.06 Å; hydrogen bond O17-H···O20 2.05 Å; hydrogen bond O22-H···O18 2.04 Å, 2.21
5: C1-S2-C3-C4 54°; C6-C7-N8-C9 71°; C7-N8-C9-C10 170°; C14-C15-C16-O17 177°; C15-C16-O17-H43 41°; hydrogen bond O18-H···O22 2.00 Å; hydrogen bond O20-H···O17 2.00 Å, 2.43